Reaction enthalpies from bond strengths, calculated (isolated molecules, 298.15 K, bond dissociation enthalpies in kcal/mol, ±0.5 kcal/mol)

C#CCC1C=CCC=C1 + ammonia (N) -> aminomethylacetylene (C#CCN) + C1=CCC=CC1; broken C-C in C#CCC1C=CCC=C1 54.2, N-H in ammonia (N) 107.2; formed C-N in aminomethylacetylene (C#CCN) 73.8, C-H in C1=CCC=CC1 75.6; ΔH 161.4 - 149.4 = 12.0 kcal/mol

N#CCC1C=C1[N+](=O)[O-] + hydrogen ([H][H]) -> O=[NH+][O-] + N#CCC1C=C1; broken N-C in N#CCC1C=C1[N+](=O)[O-] 60.4, H-H in hydrogen ([H][H]) 104.1; formed N-H in O=[NH+][O-] 70.4, C-H in N#CCC1C=C1 109.4; ΔH 164.5 - 179.8 = -15.3 kcal/mol

NC(=O)CCl + hydrogen chloride (Cl) -> dichloromethane (ClCCl) + formamide (NC=O); broken C-C in NC(=O)CCl 84.9, Cl-H in hydrogen chloride (Cl) 103.0; formed C-Cl in dichloromethane (ClCCl) 78.8, C-H in formamide (NC=O) 93.8; ΔH 187.9 - 172.6 = 15.3 kcal/mol